Computed bond dissociation enthalpies (gas phase, 298.15 K, machine-learned potential, ±2 kJ/mol):

N#CC(C=O)CCF

{"bond": "C-F", "radicals_formed": "[CH2]CC(C#N)C=O + [F] (fluorine atom)", "bond_dissociation_enthalpy_kj_per_mol": 474.7}
{"bond": "C-C", "radicals_formed": "[C]#N + O=C[CH]CCF", "bond_dissociation_enthalpy_kj_per_mol": 450.2}
{"bond": "C-H", "radicals_formed": "N#CC([CH]CF)C=O + [H] (hydrogen atom)", "bond_dissociation_enthalpy_kj_per_mol": 426.3}
{"bond": "C-H", "radicals_formed": "N#CC(C=O)C[CH]F + [H] (hydrogen atom)", "bond_dissociation_enthalpy_kj_per_mol": 420.1}
{"bond": "C-C", "radicals_formed": "[CH2]C(C#N)C=O + [CH2]F", "bond_dissociation_enthalpy_kj_per_mol": 391.9}
{"bond": "C-H", "radicals_formed": "N#CC([C]=O)CCF + [H] (hydrogen atom)", "bond_dissociation_enthalpy_kj_per_mol": 382.1}
{"bond": "C-H", "radicals_formed": "N#C[C](C=O)CCF + [H] (hydrogen atom)", "bond_dissociation_enthalpy_kj_per_mol": 356.9}
{"bond": "C-C", "radicals_formed": "N#C[CH]C=O + [CH2]CF", "bond_dissociation_enthalpy_kj_per_mol": 328.4}
{"bond": "C-C", "radicals_formed": "N#C[CH]CCF + [CH]=O (formyl radical)", "bond_dissociation_enthalpy_kj_per_mol": 305.8}

COc1nc(CN)c[nH]1

{"bond": "C-H", "radicals_formed": "COc1nc(CN)[c][nH]1 + [H] (hydrogen atom)", "bond_dissociation_enthalpy_kj_per_mol": 504.6}
{"bond": "C-O", "radicals_formed": "C[O] (methoxy radical) + NCc1c[nH][c]n1", "bond_dissociation_enthalpy_kj_per_mol": 459.3}
{"bond": "C-C", "radicals_formed": "COc1n[c]c[nH]1 + [CH2]N", "bond_dissociation_enthalpy_kj_per_mol": 429.2}
{"bond": "N-H", "radicals_formed": "COc1nc(C[NH])c[nH]1 + [H] (hydrogen atom)", "bond_dissociation_enthalpy_kj_per_mol": 419.0}
{"bond": "C-H", "radicals_formed": "[CH2]Oc1nc(CN)c[nH]1 + [H] (hydrogen atom)", "bond_dissociation_enthalpy_kj_per_mol": 414.9}
{"bond": "N-H", "radicals_formed": "COC1=NC(CN)=C[N]1 + [H] (hydrogen atom)", "bond_dissociation_enthalpy_kj_per_mol": 359.9}
{"bond": "C-H", "radicals_formed": "COc1nc([CH]N)c[nH]1 + [H] (hydrogen atom)", "bond_dissociation_enthalpy_kj_per_mol": 340.7}
{"bond": "C-N", "radicals_formed": "[CH2]c1c[nH]c(OC)n1 + [NH2] (amino radical)", "bond_dissociation_enthalpy_kj_per_mol": 307.9}
{"bond": "C-O", "radicals_formed": "[CH3] (methyl radical) + NCc1c[nH]c([O])n1", "bond_dissociation_enthalpy_kj_per_mol": 227.3}

NC(=O)C(Cl)Cl

{"bond": "N-H", "radicals_formed": "[NH]C(=O)C(Cl)Cl + [H] (hydrogen atom)", "bond_dissociation_enthalpy_kj_per_mol": 480.7}
{"bond": "C-N", "radicals_formed": "[NH2] (amino radical) + O=[C]C(Cl)Cl", "bond_dissociation_enthalpy_kj_per_mol": 426.0}
{"bond": "C-H", "radicals_formed": "NC(=O)[C](Cl)Cl + [H] (hydrogen atom)", "bond_dissociation_enthalpy_kj_per_mol": 374.7}
{"bond": "C-C", "radicals_formed": "N[C]=O + Cl[CH]Cl", "bond_dissociation_enthalpy_kj_per_mol": 334.2}
{"bond": "C-Cl", "radicals_formed": "NC(=O)[CH]Cl + [Cl] (chlorine atom)", "bond_dissociation_enthalpy_kj_per_mol": 297.4}

Nc1ccc(COC(=O)C=CO)cc1

{"bond": "C-O", "radicals_formed": "[CH]=CC(=O)OCc1ccc(N)cc1 + [OH] (hydroxyl radical)", "bond_dissociation_enthalpy_kj_per_mol": 500.9}
{"bond": "C-H", "radicals_formed": "Nc1ccc(COC(=O)[C]=CO)cc1 + [H] (hydrogen atom)", "bond_dissociation_enthalpy_kj_per_mol": 491.3}
{"bond": "C-C", "radicals_formed": "Nc1ccc(CO[C]=O)cc1 + [CH]=CO", "bond_dissociation_enthalpy_kj_per_mol": 481.0}
{"bond": "C-H", "radicals_formed": "Nc1[c]cc(COC(=O)C=CO)cc1 + [H] (hydrogen atom)", "bond_dissociation_enthalpy_kj_per_mol": 474.0}
{"bond": "C-H", "radicals_formed": "Nc1c[c]c(COC(=O)C=CO)cc1 + [H] (hydrogen atom)", "bond_dissociation_enthalpy_kj_per_mol": 471.4}
{"bond": "C-H", "radicals_formed": "Nc1ccc(COC(=O)C=[C]O)cc1 + [H] (hydrogen atom)", "bond_dissociation_enthalpy_kj_per_mol": 461.0}
{"bond": "C-N", "radicals_formed": "[NH2] (amino radical) + O=C(C=CO)OCc1cc[c]cc1", "bond_dissociation_enthalpy_kj_per_mol": 438.1}
{"bond": "C-O", "radicals_formed": "Nc1ccc(C[O])cc1 + O=[C]C=CO", "bond_dissociation_enthalpy_kj_per_mol": 432.3}
{"bond": "C-C", "radicals_formed": "Nc1cc[c]cc1 + [CH2]OC(=O)C=CO", "bond_dissociation_enthalpy_kj_per_mol": 431.9}
{"bond": "O-H", "radicals_formed": "Nc1ccc(COC(=O)C=C[O])cc1 + [H] (hydrogen atom)", "bond_dissociation_enthalpy_kj_per_mol": 393.6}
{"bond": "N-H", "radicals_formed": "[NH]c1ccc(COC(=O)C=CO)cc1 + [H] (hydrogen atom)", "bond_dissociation_enthalpy_kj_per_mol": 382.4}
{"bond": "C-H", "radicals_formed": "Nc1ccc([CH]OC(=O)C=CO)cc1 + [H] (hydrogen atom)", "bond_dissociation_enthalpy_kj_per_mol": 379.5}
{"bond": "C-O", "radicals_formed": "[CH2]c1ccc(N)cc1 + [O]C(=O)C=CO", "bond_dissociation_enthalpy_kj_per_mol": 334.3}